# Torsional profiles of COC(=O)c1c[nH]c2ccccc12 (calculated, gas phase, the rest relaxed at each angle, atoms numbered as in the SMILES, hydrogens last, machine-learned potential, ±0.4 kJ/mol)

O2-C3-C5-C6 angle (degrees): relative energy (kJ/mol)
- 0: 0
- 60: 23
- 120: 24
- 180: 1
- 240: 24
- 300: 23